Distorted molecules, computed positions (Å) and forces (kcal/mol/Å, ±0.2). Atoms in the order of the SMILES, hydrogens last

CC#CC[C@@H](F)SC:

Energy above the relaxed shape: 18.4 kcal/mol

atom x y z Fx Fy Fz
C1 0.993 0.089 3.423 -91.9 107.9 37.4
C2 0.273 0.587 2.206 -5.9 17.9 -47.6
C3 -0.217 1.007 1.145 49.8 -45.0 107.1
C4 -0.764 1.365 -0.091 -73.9 38.8 -20.8
C5 -0.797 0.239 -1.116 -5.6 8.7 0.3
F6 -1.655 0.698 -2.126 13.1 -6.6 -4.3
S7 0.866 -0.180 -1.696 -21.4 12.6 1.2
C8 0.374 -1.509 -2.774 45.1 -45.8 20.3
H9 1.408 -0.800 3.252 40.7 -78.0 -11.7
H10 0.156 0.015 4.235 37.5 -5.1 -27.7
H11 1.690 0.863 3.819 -6.9 -17.3 -12.2
H12 -1.893 1.715 0.068 48.7 -20.2 -8.5
H13 -0.292 2.294 -0.442 1.8 -11.8 -10.2
H14 -1.274 -0.679 -0.740 5.6 8.9 2.4
H15 -0.073 -2.358 -2.200 8.2 15.8 -8.4
H16 1.368 -1.863 -3.182 -28.6 4.4 4.6
H17 -0.271 -1.245 -3.559 -16.4 14.8 -22.0

Bond to hydrogen, length, relaxed length, force on H away from its neighbour:
C1–H9 0.996 1.088 88.6
C1–H10 1.168 1.088 -45.8
C1–H11 1.114 1.088 -20.7
C4–H12 1.193 1.090 -53.2
C4–H13 1.100 1.090 -5.9
C5–H14 1.101 1.090 -9.0
C8–H15 1.118 1.088 -19.6
C8–H16 1.131 1.087 -28.2
C8–H17 1.050 1.087 30.3

FC(F)(F)[C@H]1CC[C@H](c2ccc(Cl)cc2)CC1:

Energy above the relaxed shape: 43.2 kcal/mol

atom x y z Fx Fy Fz
F1 0.300 0.538 -4.830 13.9 -3.0 6.6
C2 0.038 1.402 -3.840 -17.9 25.2 -30.9
F3 -1.049 2.093 -4.337 17.2 -3.2 20.1
F4 1.061 2.294 -3.764 -17.2 -18.4 0.6
C5 -0.284 0.700 -2.555 102.9 61.5 32.4
C6 1.008 -0.075 -2.080 -35.6 -50.3 -3.0
C7 0.676 -0.818 -0.686 104.3 15.3 -80.8
C8 0.357 0.198 0.260 -12.7 44.8 105.6
C9 0.122 -0.456 1.663 -80.9 -41.5 -65.7
C10 0.833 -0.194 2.756 117.1 92.8 17.8
C11 0.731 -0.723 3.996 -36.8 -55.2 7.5
C12 -0.256 -1.741 4.069 82.3 56.1 127.2
Cl13 -0.571 -2.469 5.615 4.8 -5.8 5.9
C14 -1.082 -1.970 3.120 -92.7 -66.4 -129.7
C15 -0.921 -1.433 1.841 58.8 52.3 30.2
C16 -0.860 1.030 -0.146 -41.3 -38.5 13.7
C17 -0.653 1.725 -1.445 -13.6 -15.6 -30.0
H18 -1.026 0.067 -2.808 -61.0 -52.3 -9.1
H19 1.260 -0.906 -2.795 -5.3 22.3 8.8
H20 1.886 0.559 -1.992 -4.1 5.3 3.1
H21 -0.076 -1.521 -0.869 -25.5 -27.1 -0.4
H22 1.680 -1.294 -0.447 -33.8 1.0 0.9
H23 1.196 0.931 0.466 -12.8 -19.1 -14.9
H24 1.709 0.567 2.642 -36.8 -26.5 1.9
H25 1.363 -0.503 4.831 4.3 4.6 2.6
H26 -1.803 -2.799 3.166 3.5 14.3 10.5
H27 -1.539 -1.702 1.058 -27.4 -13.1 -31.2
H28 -1.140 1.718 0.654 3.8 1.3 -2.0
H29 -1.770 0.322 -0.249 29.6 20.8 4.1
H30 -1.548 2.253 -1.760 -2.1 4.6 2.0
H31 0.140 2.429 -1.331 15.0 13.9 -3.8

Bond to hydrogen, length, relaxed length, force on H away from its neighbour:
C5–H18 1.008 1.094 80.1
C6–H19 1.125 1.090 -23.3
C6–H20 1.087 1.094 0.0
C7–H21 1.046 1.095 36.6
C7–H22 1.137 1.091 -30.1
C8–H23 1.133 1.095 -24.5
C10–H24 1.166 1.083 -45.1
C11–H25 1.070 1.080 5.5
C14–H26 1.100 1.080 -12.6
C15–H27 1.033 1.083 43.4
C16–H28 1.092 1.091 -1.6
C16–H29 1.158 1.094 -36.4
C17–H30 1.086 1.089 3.4
C17–H31 1.067 1.094 19.9